Molecules in contact, calculated (isolated molecules, best geometry found, against the relaxed molecules far apart, ±0.1 kcal/mol)

| pair | interaction energy (kcal/mol) |
| --- | --- |
| C=COCF with C#N | -4.1 |
| N/C=N/N with C1CCOC1 | -8.2 |